**Computed electron affinities of radicals (gas phase, 298.15 K, machine-learned potential, ±0.4 kcal/mol)**

radical: anion, electron affinity (kcal/mol)
[CH2]C(=O)CNCF: [CH2-]C(=O)CNCF, 49.3
CC(=O)[CH]NCF: CC(=O)[CH-]NCF, 31.4
[CH2]C(=O)CNCN(C)C: [CH2-]C(=O)CNCN(C)C, 46.9
CC(=O)[CH]NCN(C)C: CC(=O)[CH-]NCN(C)C, 26.7
CC(=O)C[N]CN(C)C: CC(=O)C[N-]CN(C)C, 32.7
[CH2]C(=O)CNCO: [CH2-]C(=O)CNCO, 58.0
CC(=O)[CH]NCO: CC(=O)[CH-]NCO, 39.4
CC(=O)C[N]CO: CC(=O)C[N-]CO, 35.8